**Enthalpies of isomers (calculated, isolated molecules, 298.15 K)**

C7H10O3 (±0.8 kJ/mol):

isomer,ΔH relative to the lowest isomer listed (kJ/mol)
COC(=O)C/C=C/C(C)=O,0.0
COC(=O)C/C=C\C(C)=O,3.1

C11H13ClF3N5S (±1.3 kJ/mol):

isomer,ΔH relative to the lowest isomer listed (kJ/mol)
FC(F)(F)c1cc(NN/C=C(\Cl)[C@@H]2CCCCS2)nnn1,0.0
FC(F)(F)c1cc(NN/C=C(/Cl)[C@@H]2CCCCS2)nnn1,8.3

C8H7ClO3 (±0.9 kJ/mol):

isomer,ΔH relative to the lowest isomer listed (kJ/mol)
O=C1OC[C@@H](c2ccco2)[C@@H]1Cl,0.0
O=C1OC[C@@H](c2ccco2)[C@H]1Cl,3.7

C9H12N2O4S (±3 kJ/mol):

isomer,ΔH relative to the lowest isomer listed (kJ/mol)
CC(=O)OCNS(=O)(=O)c1cccc(N)c1,0.0
CC(=O)NCNS(=O)(=O)c1cccc(O)c1,2.7
NCc1cccc(S(=O)(=O)NCC(=O)O)c1,6.9
NC(=O)c1cccc(S(=O)(=O)NCCO)c1,16.9
COC[C@@H](c1ccc(C=O)nn1)S(C)(=O)=O,242.1

C11H12O2S (±1 kJ/mol):

isomer,ΔH relative to the lowest isomer listed (kJ/mol)
CSC(=O)/C=C/[C@@H](O)c1ccccc1,0.0
CSC(=O)/C=C\[C@@H](O)c1ccccc1,3.2

C10H12ClNO (±2 kJ/mol):

isomer,ΔH relative to the lowest isomer listed (kJ/mol)
CCN(C=O)Cc1ccc(Cl)cc1,0.0
O=CN(CCCl)Cc1ccccc1,2.8
Cc1ccc(C[C@@H](CCl)N=O)cc1,214.4